Geometry and vibrations (computed, gas phase, Å, at the energy minimum):

NNc1ccc2ccc(NN)cc2c1, C10H12N4

Vibrational wavenumbers, cm⁻¹: 64, 90, 118, 156, 160, 224, 274, 275, 342, 359, 371, 379, 446, 451, 472, 515, 537, 622, 628, 639, 660, 662, 758, 772, 788, 796, 829, 835, 838, 876, 928, 944, 958, 972, 974, 1008, 1139, 1159, 1166, 1174, 1209, 1253, 1277, 1298, 1304, 1328, 1330, 1363, 1399, 1437, 1443, 1486, 1524, 1529, 1571, 1628, 1660, 1681, 1692, 1695, 3156, 3169, 3174, 3186, 3187, 3205, 3441, 3455, 3558, 3569, 3592, 3599
Zero-point energy: 135.5 kcal/mol
Entropy at 298.15 K (vibrations below 60 cm^-1 counted as 60): 449.6 J/(mol K)
Rotational constants (GHz): 1.707, 0.360, 0.300

26
C10H12N4
C -0.053 0.137 0.163
H -0.517 -2.975 -2.123
H -0.095 3.766 2.617
C -0.393 -2.104 -1.497
H 3.246 2.187 -0.011
C -1.248 -0.611 0.198
N -2.593 -2.480 -0.500
H -2.838 -2.704 -2.479
C 0.143 1.267 1.001
H 0.572 2.454 3.329
H 2.515 3.297 1.898
C 2.335 1.603 0.032
H 2.951 0.228 -1.464
N 0.783 3.342 2.883
N -3.065 -3.196 -1.621
H -2.603 -4.094 -1.645
H -3.353 -1.968 -0.084
H 1.558 -1.678 -2.236
H -2.037 -0.312 0.878
C 0.772 -1.378 -1.555
C 2.167 0.518 -0.777
N 1.540 3.127 1.716
H -0.650 1.553 1.678
C 0.974 -0.249 -0.735
C 1.312 1.988 0.944
C -1.424 -1.717 -0.610

C=CO[C@H](/C=C/C=O)[N+](=O)[O-], C6H7NO4

Vibrational wavenumbers, cm⁻¹: 43, 63, 100, 107, 142, 149, 166, 247, 291, 305, 348, 445, 542, 616, 633, 702, 723, 742, 847, 867, 910, 983, 986, 1004, 1014, 1019, 1136, 1164, 1241, 1261, 1302, 1318, 1365, 1381, 1399, 1418, 1454, 1639, 1685, 1703, 1757, 2936, 3078, 3174, 3179, 3215, 3236, 3273
Zero-point energy: 81.9 kcal/mol
Entropy at 298.15 K (vibrations below 60 cm^-1 counted as 60): 440.9 J/(mol K)
Rotational constants (GHz): 1.922, 0.609, 0.511

18
C6H7NO4
H -1.988 -2.980 -1.518
H -0.629 0.413 1.308
H 0.227 2.331 1.820
C -0.184 -1.911 -0.895
O -0.162 2.041 -1.300
C -0.885 -3.047 -1.517
H 0.896 -1.929 -0.879
C -0.888 -0.906 -0.371
O -1.962 1.848 -0.093
C 1.281 2.118 1.722
H -1.971 -0.909 -0.399
N -0.838 1.522 -0.442
H 2.845 0.981 0.854
C -0.272 0.284 0.285
O -0.316 -3.998 -1.999
H 1.969 2.742 2.268
C 1.786 1.154 0.960
O 1.093 0.247 0.196